## Computed reaction enthalpies from bond strengths (gas phase, 298.15 K, bond dissociation enthalpies in kcal/mol, from a machine-learned potential, ±0.5 kcal/mol)

CS(=O)(=O)C1CCSO1 + CCl (chloromethane) → C (methane) + CS(=O)(=O)C1CC(Cl)SO1; broken H-C in CS(=O)(=O)C1CCSO1 91.7, C-Cl in CCl (chloromethane) 83.6; formed H-C in C (methane) 104.7, C-Cl in CS(=O)(=O)C1CC(Cl)SO1 73.6; ΔH 175.3 - 178.3 = -3.0 kcal/mol